# Calculated conformers (isolated molecules, atoms numbered as in the SMILES, hydrogens last, machine-learned potential, ±0.4 kJ/mol)

## O=C(Nc1ccc2c(Br)cccc2c1)c1ccccn1

{"conformer": "1", "shape": "O1-C2-N3-C4 1°; C2-N3-C4-C5 178°; O1-C2-C15-C16 0°; hydrogen bond N3-H···N20 2.11 Å", "delta_e_kj_per_mol": 0.0}
{"conformer": "2", "shape": "O1-C2-N3-C4 1°; C2-N3-C4-C5 -4°; O1-C2-C15-C16 -1°; hydrogen bond N3-H···N20 2.09 Å", "delta_e_kj_per_mol": 3.7}

## C[C@@H](c1cnnc(Cl)n1)C(F)(F)F

{"conformer": "1", "shape": "C1-C2-C3-C4 -157°; C1-C2-C10-F11 177°", "delta_e_kj_per_mol": 0.0}
{"conformer": "2", "shape": "C1-C2-C3-C4 68°; C1-C2-C10-F11 -56°", "delta_e_kj_per_mol": 0.2}

## O=C(Nc1ccccn1)N[C@@H]1CSCN1

{"conformer": "1", "shape": "O1-C2-N3-C4 -173°; C2-N3-C4-C5 178°; O1-C2-N10-C11 7°; C2-N10-C11-C12 180°; hydrogen bond N10-H···N9 1.92 Å", "delta_e_kj_per_mol": 0.0}
{"conformer": "2", "shape": "O1-C2-N3-C4 175°; C2-N3-C4-C5 -176°; O1-C2-N10-C11 -4°; C2-N10-C11-C12 68°; hydrogen bond N10-H···N9 1.92 Å; hydrogen bond N15-H···O1 2.21 Å", "delta_e_kj_per_mol": 2.0}
{"conformer": "3", "shape": "O1-C2-N3-C4 -179°; C2-N3-C4-C5 -176°; O1-C2-N10-C11 5°; C2-N10-C11-C12 -70°; hydrogen bond N10-H···N9 1.93 Å", "delta_e_kj_per_mol": 4.0}
{"conformer": "4", "shape": "O1-C2-N3-C4 -1°; C2-N3-C4-C5 -8°; O1-C2-N10-C11 155°; C2-N10-C11-C12 -168°; hydrogen bond N3-H···N15 2.09 Å", "delta_e_kj_per_mol": 7.0}

## C#Cc1ccncc1CN

{"conformer": "1", "shape": "C7-C8-C9-N10 107°; C8-C9-N10-H17 -56°", "delta_e_kj_per_mol": 0.0}
{"conformer": "2", "shape": "C7-C8-C9-N10 0°; C8-C9-N10-H17 -60°", "delta_e_kj_per_mol": 5.4}
{"conformer": "3", "shape": "C7-C8-C9-N10 101°; C8-C9-N10-H17 -65°", "delta_e_kj_per_mol": 6.9}

## C[C@@H](c1cncc2occc12)[C@@H]1NCC[C@@H]2SCC[C@@H]2S1

{"conformer": "1", "shape": "C1-C2-C3-C4 40°; C1-C2-C12-N13 -66°", "delta_e_kj_per_mol": 0.0}
{"conformer": "2", "shape": "C1-C2-C3-C4 42°; C1-C2-C12-N13 -67°", "delta_e_kj_per_mol": 1.9}
{"conformer": "3", "shape": "C1-C2-C3-C4 -130°; C1-C2-C12-N13 -63°", "delta_e_kj_per_mol": 2.5}
{"conformer": "4", "shape": "C1-C2-C3-C4 19°; C1-C2-C12-N13 68°", "delta_e_kj_per_mol": 5.1}

## C[C@@H](c1cncc2occc12)[C@@H]1NCC[C@H]2SCC[C@H]2S1

{"conformer": "1", "shape": "C1-C2-C3-C4 -118°; C1-C2-C12-N13 -179°", "delta_e_kj_per_mol": 0.0}
{"conformer": "2", "shape": "C1-C2-C3-C4 24°; C1-C2-C12-N13 57°", "delta_e_kj_per_mol": 7.9}
{"conformer": "3", "shape": "C1-C2-C3-C4 49°; C1-C2-C12-N13 -60°", "delta_e_kj_per_mol": 8.1}
{"conformer": "4", "shape": "C1-C2-C3-C4 43°; C1-C2-C12-N13 -69°", "delta_e_kj_per_mol": 8.8}
{"conformer": "5", "shape": "C1-C2-C3-C4 -144°; C1-C2-C12-N13 56°", "delta_e_kj_per_mol": 9.9}